**Isomers of C14H23N5O2 (calculated, isolated molecules, 298.15 K, ±0.3 kcal/mol)**

| isomer | relative enthalpy (kcal/mol) |
| --- | --- |
| C[C@H](N)c1cc(/N=N/[C@H]2CCC[C@]3(O)CCOC[C@@H]23)[nH]n1 | 2.7 |
| C[C@H](N)c1cc(/N=N/[C@H]2CCC[C@]3(O)CCOC[C@H]23)[nH]n1 | 4.1 |
| C[C@H](N)c1cc(/N=N/[C@@H]2CCC[C@@]3(O)CCOC[C@H]23)[nH]n1 | 2.6 |
| C[C@H](N)c1cc(/N=N/[C@@H]2CCC[C@]3(O)CCOC[C@@H]23)[nH]n1 | 0.0 |